Isomers of C14H14N2O4, computed (isolated molecules, 298.15 K, from a machine-learned potential, ±0.013 eV):

{"isomer": "COc1cn(/C=C/c2ccoc2OC)c(OC)c1C#N", "enthalpy_above_the_lowest_of_these_ev": 0.000}
{"isomer": "COc1cn(/C=C\\c2ccoc2OC)c(OC)c1C#N", "enthalpy_above_the_lowest_of_these_ev": 0.046}